Conformers (calculated, isolated molecules, atoms numbered as in the SMILES, hydrogens last, from a machine-learned potential, ±0.1 kcal/mol)

C[C@@H](c1nn[nH]n1)[C@@H]1CCSCC[C@H]2C[C@@H]3NCC[C@@H]3[C@H]21:

conformer  shape                                ΔE (kcal/mol)
1          C1-C2-C3-N4 -170°; C1-C2-C8-C9 -73°  0.00
2          C1-C2-C3-N4 19°; C1-C2-C8-C9 -72°    0.32
3          C1-C2-C3-N4 -179°; C1-C2-C8-C9 62°   1.83
4          C1-C2-C3-N4 169°; C1-C2-C8-C9 -75°   2.16
5          C1-C2-C3-N4 -140°; C1-C2-C8-C9 -75°  2.40

C=C[C@@H](O/C=C/c1ccc(C)cc1)C(=O)O:

conformer  shape                                                                                      ΔE (kcal/mol)
1          C1-C2-C3-O4 -3°; C2-C3-O4-C5 -170°; C3-O4-C5-C6 -1°; C5-C6-C7-C8 155°; C2-C3-C14-O15 85°   0.00
2          C1-C2-C3-O4 1°; C2-C3-O4-C5 -85°; C3-O4-C5-C6 9°; C5-C6-C7-C8 161°; C2-C3-C14-O15 57°      0.39
3          C1-C2-C3-O4 132°; C2-C3-O4-C5 -172°; C3-O4-C5-C6 0°; C5-C6-C7-C8 -25°; C2-C3-C14-O15 -85°  0.46
4          C1-C2-C3-O4 -117°; C2-C3-O4-C5 -169°; C3-O4-C5-C6 2°; C5-C6-C7-C8 25°; C2-C3-C14-O15 -87°  1.46
5          C1-C2-C3-O4 4°; C2-C3-O4-C5 -155°; C3-O4-C5-C6 179°; C5-C6-C7-C8 159°; C2-C3-C14-O15 74°   1.56

C=C[C@@H](O/C=C\c1ccc(C)cc1)C(=O)O:

conformer  shape                                                                                         ΔE (kcal/mol)
1          C1-C2-C3-O4 3°; C2-C3-O4-C5 -165°; C3-O4-C5-C6 -176°; C5-C6-C7-C8 10°; C2-C3-C14-O15 -117°    0.00
2          C1-C2-C3-O4 1°; C2-C3-O4-C5 -162°; C3-O4-C5-C6 -163°; C5-C6-C7-C8 -173°; C2-C3-C14-O15 -114°  0.10
3          C1-C2-C3-O4 -135°; C2-C3-O4-C5 -158°; C3-O4-C5-C6 -147°; C5-C6-C7-C8 161°; C2-C3-C14-O15 80°  0.35
4          C1-C2-C3-O4 120°; C2-C3-O4-C5 -76°; C3-O4-C5-C6 -167°; C5-C6-C7-C8 157°; C2-C3-C14-O15 46°    0.41
5          C1-C2-C3-O4 18°; C2-C3-O4-C5 61°; C3-O4-C5-C6 179°; C5-C6-C7-C8 5°; C2-C3-C14-O15 31°         1.55

C[C@@H](CCCO)c1cccnc1:

conformer  shape                                                                                        ΔE (kcal/mol)
1          C1-C2-C3-C4 -177°; C2-C3-C4-C5 178°; C3-C4-C5-O6 62°; C4-C5-O6-H23 -180°; C1-C2-C7-C8 -67°   0.00
2          C1-C2-C3-C4 -180°; C2-C3-C4-C5 59°; C3-C4-C5-O6 53°; C4-C5-O6-H23 65°; C1-C2-C7-C8 -65°      0.18
3          C1-C2-C3-C4 -174°; C2-C3-C4-C5 178°; C3-C4-C5-O6 -62°; C4-C5-O6-H23 -180°; C1-C2-C7-C8 117°  0.23
4          C1-C2-C3-C4 180°; C2-C3-C4-C5 67°; C3-C4-C5-O6 -71°; C4-C5-O6-H23 -61°; C1-C2-C7-C8 -66°     0.33
5          C1-C2-C3-C4 -174°; C2-C3-C4-C5 -179°; C3-C4-C5-O6 -64°; C4-C5-O6-H23 68°; C1-C2-C7-C8 -62°   0.41